**Geometry (calculated, gas phase, Å, at the energy minimum)**

36
C11H21NO2S
C 1.983 1.101 -1.947
H 3.010 1.895 -0.220
H -0.756 1.673 -2.027
C 1.134 -0.107 -2.326
H 2.855 1.151 -2.599
C 2.415 1.021 -0.488
H -1.908 0.395 -2.336
N -2.622 0.467 2.619
C -1.224 0.438 2.183
H 0.769 -0.010 -3.351
H -3.114 1.229 2.170
H 1.499 0.898 1.475
H 0.289 -3.873 0.976
H -2.895 0.915 -0.247
H -1.597 2.043 0.098
O 1.361 -1.491 2.117
O 2.013 -2.149 -0.180
C -1.179 0.759 -1.614
H -1.000 -2.756 1.501
H 0.628 1.884 0.313
C 1.197 0.958 0.429
C -0.069 -0.294 -1.402
H -2.671 0.643 3.613
H -0.691 -0.282 2.801
H -0.704 -3.049 -0.249
C 0.235 -0.202 0.111
H 1.423 2.028 -2.104
C -1.812 1.026 -0.236
C -1.166 0.016 0.725
H 3.043 0.142 -0.339
S 1.000 -1.714 0.743
H -0.501 -1.281 -1.597
H -0.715 1.402 2.299
C -0.257 -2.963 0.738
H -1.729 -0.916 0.634
H 1.756 -1.000 -2.284

Structure: CS(=O)(=O)[C@@]12CCCC[C@@H]1CC[C@@H]2CN

21
C5H12F2OSi
C 0.296 -2.114 -1.217
C 0.112 -2.412 1.272
F -0.432 2.881 1.617
H -1.877 2.119 -1.033
Si -0.405 2.197 -0.993
H 1.615 -1.276 0.246
F -0.628 4.590 0.234
H -0.956 -2.625 1.204
C 0.022 3.398 0.426
O 0.280 0.747 -0.722
H 0.307 -1.973 2.251
H 0.606 -1.449 -2.020
H -1.259 -0.321 0.158
C 0.547 -1.484 0.145
H -0.767 -2.331 -1.344
H 0.842 -3.052 -1.315
H 0.165 2.735 -2.235
C -0.181 -0.163 0.278
H 0.644 -3.360 1.216
H -0.010 0.267 1.267
H 1.080 3.626 0.564

Structure: CC(C)CO[SiH2]C(F)F

12
C2H6BNO2
C -1.124 1.817 0.502
H 0.661 -0.649 1.693
H -1.059 2.313 -0.469
B 0.837 -1.003 -0.174
O 1.524 -1.604 -1.181
H 2.281 -2.093 -0.852
H -0.353 0.442 -1.407
C -0.471 -0.180 -0.513
O 1.260 -1.129 1.111
H -1.260 -0.907 -0.730
N -0.883 0.583 0.658
H -1.412 2.411 1.362

Structure: C=NCB(O)O

19
C7H10N2
H -1.037 2.321 0.761
C 0.167 -1.619 -0.062
C 1.301 -0.168 0.966
H -2.544 0.677 -0.335
C 1.533 -1.427 0.563
H 0.178 -1.691 -1.148
H -1.972 1.224 -1.926
N -0.433 0.788 -0.588
H 1.898 0.561 1.492
C -0.341 2.143 -0.073
C -1.768 0.540 -1.105
H -0.445 -2.410 0.368
C 2.651 -2.297 0.688
H -0.576 2.847 -0.870
C -0.123 -0.171 0.448
H -0.870 -0.153 1.260
N 3.545 -3.029 0.774
H 0.672 2.344 0.270
H -1.837 -0.479 -1.483

Structure: CN(C)[C@@H]1C=C(C#N)C1

14
C6H6O2
C -0.953 1.212 -0.196
H -1.052 1.118 -2.387
C 0.892 -1.462 0.456
C 0.789 -0.172 1.136
H 1.011 -3.463 -0.600
H 0.158 -0.050 -1.632
H 1.505 0.530 0.711
C 0.951 -2.523 -0.110
O 0.131 1.910 -0.814
C -0.622 0.395 1.013
O -1.460 0.205 1.862
C -0.462 0.830 -1.527
H -1.878 1.766 -0.111
H 0.990 -0.297 2.198

Structure: C#CCC(=O)[C@@H]1CO1

12
C2H5BrO3Si
Br 1.905 -1.350 -1.462
C -1.061 -0.381 0.915
H -2.350 -1.423 1.796
O 0.831 1.105 -0.654
C 1.905 0.284 -0.369
O -2.296 -0.923 0.968
H 1.888 -0.070 0.656
H -1.507 1.928 -0.537
O -0.243 -0.549 1.787
Si -0.750 0.677 -0.647
H 2.824 0.798 -0.623
H -1.145 -0.096 -1.830

Structure: O=C(O)[SiH2]OCBr